**Vibrations (calculated, isolated molecules, harmonic)**

C=C(Cl)/C=C/OC, C5H7ClO:

Frequencies (harmonic, cm-1): 79, 152, 159, 249, 270, 319, 388, 479, 555, 586, 691, 700, 834, 870, 964, 979, 992, 1184, 1200, 1246, 1270, 1302, 1360, 1428, 1477, 1505, 1516, 1640, 1700, 3025, 3095, 3166, 3166, 3203, 3228, 3270
Zero-point energy: 288.6 kJ/mol
Entropy at 298.15 K (vibrations below 60 cm^-1 counted as 60): 363.6 J/(mol K)
Rotational constants (GHz): 4.702, 1.099, 0.896

C=C(Cl)/C=C\OC, C5H7ClO:

Frequencies (harmonic, cm-1): 24, 71, 152, 173, 281, 343, 347, 412, 598, 629, 712, 752, 796, 888, 925, 928, 1044, 1150, 1171, 1184, 1226, 1315, 1413, 1449, 1493, 1507, 1513, 1644, 1694, 3032, 3105, 3162, 3166, 3182, 3222, 3288
Zero-point energy: 287.1 kJ/mol
Entropy at 298.15 K (vibrations below 60 cm^-1 counted as 60): 374.3 J/(mol K)
Rotational constants (GHz): 7.259, 0.947, 0.842

C=C(Cl)/C=C/c1ccc(C#N)cc1, C11H8ClN:

Frequencies (harmonic, cm-1): 8, 47, 77, 132, 147, 159, 196, 284, 306, 405, 408, 444, 465, 526, 533, 551, 570, 656, 681, 691, 738, 751, 838, 846, 868, 882, 896, 970, 976, 987, 989, 1038, 1131, 1198, 1222, 1227, 1262, 1288, 1323, 1330, 1353, 1425, 1445, 1547, 1603, 1636, 1656, 1685, 2280, 3165, 3170, 3179, 3188, 3198, 3212, 3214, 3269
Zero-point energy: 408.3 kJ/mol
Entropy at 298.15 K (vibrations below 60 cm^-1 counted as 60): 454.7 J/(mol K)
Rotational constants (GHz): 2.766, 0.243, 0.224